**Computed enthalpies of isomers of C14H20N2O3 (gas phase, 298.15 K, ±0.3 kcal/mol)**

isomer	relative enthalpy (kcal/mol)
CCCO[C@H]1Cc2c(/C=N/O)c(CN)cc(OC)c21	0.0
CCCO[C@H]1Cc2c(/C=N\O)c(CN)cc(OC)c21	2.6